## Bond lengths and angles of N#Cc1ccc([C@@H](O)CC(=O)CBr)cc1, calculated (gas phase, atoms numbered as in the SMILES, hydrogens last)

bond	length (Å)
N1#C2	1.158
C2-C3	1.434
C3:C4	1.397
C4:C5	1.385
C5:C6	1.395
C6-C7	1.506
C7-O8	1.411
C7-C9	1.528
C9-C10	1.508
C10=O11	1.213
C10-C12	1.511
C12-Br13	1.943
C6:C14	1.392
C14:C15	1.389
C15:C3	1.395
C4-H16	1.080
C5-H17	1.083
C7-H18	1.096
O8-H19	0.964
C9-H20	1.095
C9-H21	1.091
C12-H22	1.086
C12-H23	1.083
C14-H24	1.079
C15-H25	1.080

angle	value (degrees)
N1-C2-C3	179.6
C2-C3-C4	119.8
C2-C3-C15	120.1
C4-C3-C15	120.1
C3-C4-C5	119.5
C4-C5-C6	120.7
C5-C6-C7	119.5
C5-C6-C14	119.5
C7-C6-C14	121.0
C6-C7-O8	108.9
C6-C7-C9	110.0
O8-C7-C9	110.8
C7-C9-C10	112.7
C9-C10-O11	122.7